## Computed tautomers (gas phase, 298.15 K, ±0.02 eV)

| tautomer A | tautomer B | ΔH (A to B) (eV) | ΔG (A to B) (eV) |
| --- | --- | --- | --- |
| CC(=O)OC(N)C(=O)NCC(N)=O | C=C(O)OC(N)C(O)=NCC(N)=O | 1.706 | 1.756 |
| CC(=O)OC(N)C(=O)NCC(N)=O | CC(=O)OC(N)=C(O)NCC(=N)O | 1.803 | 1.814 |
| CC(=O)OC(N)C(=O)NCC(N)=O | CC(=O)OC(=N)C(O)NCC(N)=O | 0.878 | 0.943 |
| CC(=O)OC(N)C(=O)NCC(N)=O | CC(=O)OC(N)C(=O)NCC(=N)O | 0.606 | 0.631 |
| CC(=O)OC(N)C(=O)NCC=O | CC(=O)OC(N)C(O)=NC=CO | 0.827 | 0.840 |
| CC(=O)OC(N)C(=O)NCC=O | CC(=O)OC(=N)C(O)NCC=O | 0.997 | 0.991 |
| CC(=O)OC(N)C(=O)NCC=O | C=C(O)OC(N)=C(O)NCC=O | 2.216 | 2.240 |
| CC(=O)OC(N)C(=O)NCC=O | C=C(O)OC(N)C(=O)NC=CO | 1.446 | 1.531 |